Isomers (computed, isolated molecules, 298.15 K):

C14H23FN4O4S (±1 kcal/mol):

isomer: ΔH relative to the lowest isomer listed (kcal/mol)
- COC(=O)[C@](F)(/N=C/C1(C(=O)O)CSC1)N(CCN)C1(CN)CC1: 0.0
- CN[C@H]1CO[C@H]([C@](C)(CF)N(C)COC)[C@H]1OC(=O)c1cnns1: 16.3

C7H11NO3 (±0.2 kcal/mol):

- CO[C@H]1CC[C@H](C(N)=O)C1=O: 0.0
- CO[C@H]1CC[C@@H](C(N)=O)C1=O: 0.1

C5H6N4O5S (±0.7 kcal/mol):

- CS(=O)(=O)c1c(NO)nnnc1C(=O)O: 0.0
- O=S(=O)(N/C=N\O)c1oncc1/C=N/O: 41.0

C16H10N2 (±0.3 kcal/mol):

- N#Cc1ccc(/C=C/c2cccc(C#N)c2)cc1: 0.0
- N#Cc1ccc(/C=C\c2cccc(C#N)c2)cc1: 2.8

C11H9NO3 (±0.2 kcal/mol):

- C#C[C@H](O)/C=C/c1ccc([N+](=O)[O-])cc1: 0.0
- C#C[C@H](O)/C=C\c1ccc([N+](=O)[O-])cc1: 2.0

C13H17NOS (±0.3 kcal/mol):

- C=C[C@H](S/C=C\CN)c1ccc(OC)cc1: 0.0
- C=C[C@H](S/C=C/CN)c1ccc(OC)cc1: 0.3

C13H15NO3S (±0.8 kcal/mol):

- C[S@](=O)[C@@H]1C=CCC[C@H]1c1ccc([N+](=O)[O-])cc1: 0.0
- O=[N+]([O-])c1ccc(COC(=S)CC2CCC2)cc1: 5.0

C10H15NO (±0.5 kcal/mol):

- CC(C)c1cccnc1CCO: 0.0
- CC(C)c1ncccc1CCO: 1.6
- COc1cccnc1C(C)(C)C: 9.9
- Cc1cccc(OCN(C)C)c1: 15.4
- CCOc1cccc(N(C)C)c1: 17.0
- OCCc1ccc(C2CCC2)[nH]1: 23.0